## Bond dissociation enthalpies, computed (isolated molecules, 298.15 K, some bonds left out, ±0.5 kcal/mol)

### Cc1ccc(C(C)(C)C)[nH]1

{"bond": "C-C", "radicals_formed": "C[C](C)c1ccc(C)[nH]1 + methyl radical ([CH3])", "bond_dissociation_enthalpy_kcal_per_mol": 73.8}
{"bond": "C-H", "radicals_formed": "[CH2]c1ccc(C(C)(C)C)[nH]1 + hydrogen atom ([H])", "bond_dissociation_enthalpy_kcal_per_mol": 86.4}
{"bond": "N-H", "radicals_formed": "CC1=CC=C(C(C)(C)C)[N]1 + hydrogen atom ([H])", "bond_dissociation_enthalpy_kcal_per_mol": 88.5}
{"bond": "C-H", "radicals_formed": "[CH2]C(C)(C)c1ccc(C)[nH]1 + hydrogen atom ([H])", "bond_dissociation_enthalpy_kcal_per_mol": 101.8}
{"bond": "C-C", "radicals_formed": "Cc1cc[c][nH]1 + tert-butyl radical (C[C](C)C)", "bond_dissociation_enthalpy_kcal_per_mol": 107.2}
{"bond": "C-C", "radicals_formed": "methyl radical ([CH3]) + CC(C)(C)c1cc[c][nH]1", "bond_dissociation_enthalpy_kcal_per_mol": 110.7}
{"bond": "C-H", "radicals_formed": "Cc1c[c]c(C(C)(C)C)[nH]1 + hydrogen atom ([H])", "bond_dissociation_enthalpy_kcal_per_mol": 118.8}
{"bond": "C-H", "radicals_formed": "Cc1[c]cc(C(C)(C)C)[nH]1 + hydrogen atom ([H])", "bond_dissociation_enthalpy_kcal_per_mol": 119.1}

### Cc1ccc(Cc2ccccc2)[nH]1

{"bond": "C-H", "radicals_formed": "Cc1ccc([CH]c2ccccc2)[nH]1 + hydrogen atom ([H])", "bond_dissociation_enthalpy_kcal_per_mol": 79.3}
{"bond": "C-H", "radicals_formed": "[CH2]c1ccc(Cc2ccccc2)[nH]1 + hydrogen atom ([H])", "bond_dissociation_enthalpy_kcal_per_mol": 86.5}
{"bond": "C-C", "radicals_formed": "[CH2]c1ccc(C)[nH]1 + phenyl radical ([c]1ccccc1)", "bond_dissociation_enthalpy_kcal_per_mol": 87.9}
{"bond": "N-H", "radicals_formed": "CC1=CC=C(Cc2ccccc2)[N]1 + hydrogen atom ([H])", "bond_dissociation_enthalpy_kcal_per_mol": 89.1}
{"bond": "C-C", "radicals_formed": "Cc1cc[c][nH]1 + benzyl radical ([CH2]c1ccccc1)", "bond_dissociation_enthalpy_kcal_per_mol": 98.9}
{"bond": "C-C", "radicals_formed": "methyl radical ([CH3]) + [c]1ccc(Cc2ccccc2)[nH]1", "bond_dissociation_enthalpy_kcal_per_mol": 110.9}
{"bond": "C-H", "radicals_formed": "Cc1ccc(Cc2c[c]ccc2)[nH]1 + hydrogen atom ([H])", "bond_dissociation_enthalpy_kcal_per_mol": 112.4}
{"bond": "C-H", "radicals_formed": "Cc1ccc(Cc2[c]cccc2)[nH]1 + hydrogen atom ([H])", "bond_dissociation_enthalpy_kcal_per_mol": 112.5}
{"bond": "C-H", "radicals_formed": "Cc1ccc(Cc2cc[c]cc2)[nH]1 + hydrogen atom ([H])", "bond_dissociation_enthalpy_kcal_per_mol": 112.8}
{"bond": "C-H", "radicals_formed": "Cc1c[c]c(Cc2ccccc2)[nH]1 + hydrogen atom ([H])", "bond_dissociation_enthalpy_kcal_per_mol": 119.2}
{"bond": "C-H", "radicals_formed": "Cc1[c]cc(Cc2ccccc2)[nH]1 + hydrogen atom ([H])", "bond_dissociation_enthalpy_kcal_per_mol": 119.2}

### Cc1ccc(Cl)[nH]1

{"bond": "C-H", "radicals_formed": "[CH2]c1ccc(Cl)[nH]1 + hydrogen atom ([H])", "bond_dissociation_enthalpy_kcal_per_mol": 86.9}
{"bond": "C-Cl", "radicals_formed": "Cc1cc[c][nH]1 + chlorine atom ([Cl])", "bond_dissociation_enthalpy_kcal_per_mol": 101.8}
{"bond": "C-C", "radicals_formed": "methyl radical ([CH3]) + Clc1cc[c][nH]1", "bond_dissociation_enthalpy_kcal_per_mol": 111.5}
{"bond": "C-H", "radicals_formed": "Cc1[c]cc(Cl)[nH]1 + hydrogen atom ([H])", "bond_dissociation_enthalpy_kcal_per_mol": 119.4}
{"bond": "C-H", "radicals_formed": "Cc1c[c]c(Cl)[nH]1 + hydrogen atom ([H])", "bond_dissociation_enthalpy_kcal_per_mol": 120.6}